**Calculated heats of reaction (gas phase, 298.15 K, from a machine-learned potential, ±4 kJ/mol)**

{"reaction": "Fc1nc2ccc(-c3ccccc3)cc2[nH]1 + O[N+](=O)[O-] → O=[N+]([O-])c1ccc(-c2ccc3nc(F)[nH]c3c2)cc1 + O", "type": "nitration of the aromatic ring with nitric acid", "delta_h_kj_per_mol": -128}
{"reaction": "Fc1nc2ccc(-c3ccccc3)cc2[nH]1 + ClCl → Fc1nc2c(Cl)cc(-c3ccccc3)cc2[nH]1 + Cl", "type": "chlorination of the aromatic ring", "delta_h_kj_per_mol": -117}
{"reaction": "Fc1nc2ccc(-c3ccccc3)cc2[nH]1 + O[N+](=O)[O-] → O=[N+]([O-])c1c(-c2ccccc2)ccc2nc(F)[nH]c12 + O", "type": "nitration of the aromatic ring with nitric acid", "delta_h_kj_per_mol": -115}
{"reaction": "Fc1nc2ccc(-c3ccccc3)cc2[nH]1 + ClCl → Fc1nc2ccc(-c3ccc(Cl)cc3)cc2[nH]1 + Cl", "type": "chlorination of the aromatic ring", "delta_h_kj_per_mol": -123}